Calculated bond dissociation enthalpy by substituent (isolated molecules, 298.15 K, ±1.8 kJ/mol)

| substituent | molecule | product | bond dissociation enthalpy (kJ/mol) |
| --- | --- | --- | --- |
| H | CC(=O)C(O)O | [CH2]C(=O)C(O)O + [H] | 402.7 |
| chloro | O=C(CCl)C(O)O | O=C([CH]Cl)C(O)O + [H] | 374.9 |
| trifluoromethoxy | O=C(COC(F)(F)F)C(O)O | O=C([CH]OC(F)(F)F)C(O)O + [H] | 374.4 |
| propynyl | CC#CCC(=O)C(O)O | CC#C[CH]C(=O)C(O)O + [H] | 349.2 |
| acetoxy | CC(=O)OCC(=O)C(O)O | CC(=O)O[CH]C(=O)C(O)O + [H] | 376.0 |
| 4-pyridyl | O=C(Cc1ccncc1)C(O)O | O=C([CH]c1ccncc1)C(O)O + [H] | 355.6 |
| aminomethyl | NCCC(=O)C(O)O | NC[CH]C(=O)C(O)O + [H] | 392.8 |